## Reaction enthalpies from bond strengths (calculated, gas phase, 298.15 K, bond dissociation enthalpies in kcal/mol, ±0.5 kcal/mol)

CC(C)CC(CN)=NO + [H][H] → CN + CC(C)CC=NO
Broken: C-C in CC(C)CC(CN)=NO 88.7, H-H in [H][H] 104.1
Formed: C-H in CN 92.7, C-H in CC(C)CC=NO 103.9
ΔH = 192.8 - 196.6 = -3.8 kcal/mol